Conformers (calculated, isolated molecules, atoms numbered as in the SMILES, hydrogens last, ±0.1 kcal/mol):

**C1CCCC(/N=N/[C@]23CC[C@@H]2CSCN3)CC1**

conformer	shape	relative energy (kcal/mol)
1	C4-C5-N6-N7 -115°; N6-N7-C8-C9 -122°	0.00
2	C4-C5-N6-N7 -124°; N6-N7-C8-C9 -123°	0.11
3	C4-C5-N6-N7 -124°; N6-N7-C8-C9 -122°	0.22
4	C4-C5-N6-N7 100°; N6-N7-C8-C9 -127°	1.17

**C1CCCC(NC[C@H]2CN[C@H]3CCSCC[C@H]23)CC1**

conformer	shape	relative energy (kcal/mol)
1	C4-C5-N6-C7 166°; C5-N6-C7-C8 -176°; N6-C7-C8-C9 -178°	0.00
2	C4-C5-N6-C7 171°; C5-N6-C7-C8 -173°; N6-C7-C8-C9 66°	0.33
3	C4-C5-N6-C7 174°; C5-N6-C7-C8 -68°; N6-C7-C8-C9 -173°	0.75
4	C4-C5-N6-C7 -83°; C5-N6-C7-C8 162°; N6-C7-C8-C9 -57°	1.94
5	C4-C5-N6-C7 65°; C5-N6-C7-C8 162°; N6-C7-C8-C9 -64°; hydrogen bond N6-H···N10 2.22 Å	2.18